Calculated conformers (isolated molecules, atoms numbered as in the SMILES, hydrogens last, ±0.4 kJ/mol):

CN1CC[C@H]2CCCSCC[C@@H]2CC1:

conformer	shape	relative energy (kJ/mol)
1	differs in other angles	0.00
2	differs in other angles	6.78
3	differs in other angles	7.94
4	differs in other angles	8.78
5	differs in other angles	9.70

CN1CC[C@@H]2CCCSCC[C@@H]2CC1:

conformer	shape	relative energy (kJ/mol)
1	differs in other angles	0.00
2	differs in other angles	1.78
3	differs in other angles	2.59
4	differs in other angles	3.46
5	differs in other angles	12.76

C1C[C@H]2CCSC[C@H]2[C@@H]2O[C@H]2C1:

conformer	shape	relative energy (kJ/mol)
1	C2 on C3 axial; C9 on C8 equatorial	0.00
2	differs in other angles	1.77
3	differs in other angles	14.52

C1C[C@H]2CCSC[C@@H]2[C@H]2O[C@H]2C1:

conformer	shape	relative energy (kJ/mol)
1	C2 on C3 equatorial; C9 on C8 equatorial	0.00
2	differs in other angles	7.36
3	C2 on C3 equatorial; C9 on C8 equatorial	11.92
4	differs in other angles	13.89
5	differs in other angles	15.40

O=C[C@H](Cl)/C=C\CO:

conformer	shape	relative energy (kJ/mol)
1	O1-C2-C3-Cl4 -160°; C2-C3-C5-C6 -86°; C5-C6-C7-O8 2°; C6-C7-O8-H15 65°; hydrogen bond O8-H···O1 1.97 Å	0.00
2	O1-C2-C3-Cl4 132°; C2-C3-C5-C6 -153°; C5-C6-C7-O8 -9°; C6-C7-O8-H15 -63°	7.89
3	O1-C2-C3-Cl4 134°; C2-C3-C5-C6 53°; C5-C6-C7-O8 -111°; C6-C7-O8-H15 63°; hydrogen bond O8-H···O1 2.15 Å	8.79
4	O1-C2-C3-Cl4 -131°; C2-C3-C5-C6 -110°; C5-C6-C7-O8 -128°; C6-C7-O8-H15 60°	9.75

CSc1ccc(-c2ccncc2)[nH]1:

conformer	shape	relative energy (kJ/mol)
1	C1-S2-C3-C4 -91°; C5-C6-C7-C8 -13°	0.00
2	C1-S2-C3-C4 88°; C5-C6-C7-C8 160°	0.00
3	C1-S2-C3-C4 -90°; C5-C6-C7-C8 1°	0.35
4	C1-S2-C3-C4 -3°; C5-C6-C7-C8 -179°	6.87